## Reaction enthalpies from bond strengths (calculated, gas phase, 298.15 K, bond dissociation enthalpies in kJ/mol, from a machine-learned potential, ±2 kJ/mol)

NC(=O)CC=CC(=O)CCl + OO (hydrogen peroxide) → NC(=O)CC=CC(=O)C(O)Cl + O (water); broken C-H in NC(=O)CC=CC(=O)CCl 384.5, O-O in OO (hydrogen peroxide) 209.5; formed C-O in NC(=O)CC=CC(=O)C(O)Cl 385.4, H-O in O (water) 496.4; ΔH 594.0 - 881.8 = -287.8 kJ/mol

NC(=O)CC=CC(=O)C[N+](=O)[O-] + C (methane) → CC(=O)C=CCC(N)=O + C[N+](=O)[O-] (nitromethane); broken C-C in NC(=O)CC=CC(=O)C[N+](=O)[O-] 337.5, C-H in C (methane) 438.0; formed C-C in CC(=O)C=CCC(N)=O 360.8, C-H in C[N+](=O)[O-] (nitromethane) 422.7; ΔH 775.5 - 783.5 = -8.0 kJ/mol

NCC(=O)C=CCC(N)=O + F (hydrogen fluoride) → NCF + NC(=O)CC=CC=O; broken C-C in NCC(=O)C=CCC(N)=O 330.2, F-H in F (hydrogen fluoride) 570.3; formed C-F in NCF 475.2, C-H in NC(=O)CC=CC=O 379.3; ΔH 900.5 - 854.5 = 46.0 kJ/mol

NCC(=O)C=CCC=O + Cl (hydrogen chloride) → NCC(=O)C=CCCl + C=O (formaldehyde); broken C-C in NCC(=O)C=CCC=O 273.2, Cl-H in Cl (hydrogen chloride) 431.1; formed C-Cl in NCC(=O)C=CCCl 276.5, C-H in C=O (formaldehyde) 368.5; ΔH 704.3 - 645.0 = 59.3 kJ/mol

NCC(=O)C=CCS + [H][H] (hydrogen) → CC(=O)C=CCS + N (ammonia); broken C-N in NCC(=O)C=CCS 338.1, H-H in [H][H] (hydrogen) 435.4; formed C-H in CC(=O)C=CCS 405.4, N-H in N (ammonia) 448.6; ΔH 773.5 - 854.0 = -80.5 kJ/mol